**Computed conformers (gas phase, atoms numbered as in the SMILES, hydrogens last, machine-learned potential, ±0.004 eV)**

**CC(C)C[Si](C)(C)[C@@H]1CCCN1**

{"conformer": "1", "shape": "C1-C2-C4-Si5 64°; C2-C4-Si5-C6 -86°; C4-Si5-C8-C9 -178°", "relative_energy_ev": 0.000}
{"conformer": "2", "shape": "C1-C2-C4-Si5 65°; C2-C4-Si5-C6 43°; C4-Si5-C8-C9 -43°", "relative_energy_ev": 0.003}
{"conformer": "3", "shape": "C1-C2-C4-Si5 63°; C2-C4-Si5-C6 -89°; C4-Si5-C8-C9 51°", "relative_energy_ev": 0.004}
{"conformer": "4", "shape": "C1-C2-C4-Si5 62°; C2-C4-Si5-C6 40°; C4-Si5-C8-C9 -172°", "relative_energy_ev": 0.019}
{"conformer": "5", "shape": "C1-C2-C4-Si5 -70°; C2-C4-Si5-C6 -170°; C4-Si5-C8-C9 77°", "relative_energy_ev": 0.027}

**CC(C)C[Si](C)(C)c1ccccc1Cl**

{"conformer": "1", "shape": "C1-C2-C4-Si5 -175°; C2-C4-Si5-C6 -89°; C4-Si5-C8-C9 -122°", "relative_energy_ev": 0.000}
{"conformer": "2", "shape": "C1-C2-C4-Si5 -167°; C2-C4-Si5-C6 172°; C4-Si5-C8-C9 121°", "relative_energy_ev": 0.019}
{"conformer": "3", "shape": "C1-C2-C4-Si5 -174°; C2-C4-Si5-C6 31°; C4-Si5-C8-C9 117°", "relative_energy_ev": 0.046}
{"conformer": "4", "shape": "C1-C2-C4-Si5 74°; C2-C4-Si5-C6 -170°; C4-Si5-C8-C9 119°", "relative_energy_ev": 0.068}
{"conformer": "5", "shape": "C1-C2-C4-Si5 -152°; C2-C4-Si5-C6 -50°; C4-Si5-C8-C9 1°", "relative_energy_ev": 0.078}

**CC(C)C[Si](C)(C)c1cnsc1Oc1ncns1**

{"conformer": "1", "shape": "C1-C2-C4-Si5 171°; C2-C4-Si5-C6 -168°; C4-Si5-C8-C9 -125°; S11-C12-O13-C14 2°; C12-O13-C14-N15 -1°", "relative_energy_ev": 0.000}
{"conformer": "2", "shape": "C1-C2-C4-Si5 -62°; C2-C4-Si5-C6 -156°; C4-Si5-C8-C9 100°; S11-C12-O13-C14 -103°; C12-O13-C14-N15 10°", "relative_energy_ev": 0.087}
{"conformer": "3", "shape": "C1-C2-C4-Si5 174°; C2-C4-Si5-C6 -162°; C4-Si5-C8-C9 30°; S11-C12-O13-C14 -88°; C12-O13-C14-N15 -176°", "relative_energy_ev": 0.106}
{"conformer": "4", "shape": "C1-C2-C4-Si5 -174°; C2-C4-Si5-C6 43°; C4-Si5-C8-C9 142°; S11-C12-O13-C14 99°; C12-O13-C14-N15 -7°", "relative_energy_ev": 0.114}

**CC(C)C[Si](C)(C)c1ncc(/C=N\O)o1**

{"conformer": "1", "shape": "C1-C2-C4-Si5 -61°; C2-C4-Si5-C6 -167°; C4-Si5-C8-N9 58°; C10-C11-C12-N13 0°; C12-N13-O14-H33 -180°", "relative_energy_ev": 0.000}
{"conformer": "2", "shape": "C1-C2-C4-Si5 175°; C2-C4-Si5-C6 -160°; C4-Si5-C8-N9 28°; C10-C11-C12-N13 0°; C12-N13-O14-H33 -180°", "relative_energy_ev": 0.009}
{"conformer": "3", "shape": "C1-C2-C4-Si5 -177°; C2-C4-Si5-C6 149°; C4-Si5-C8-N9 -113°; C10-C11-C12-N13 0°; C12-N13-O14-H33 -180°", "relative_energy_ev": 0.012}
{"conformer": "4", "shape": "C1-C2-C4-Si5 83°; C2-C4-Si5-C6 -177°; C4-Si5-C8-N9 27°; C10-C11-C12-N13 1°; C12-N13-O14-H33 180°", "relative_energy_ev": 0.030}
{"conformer": "5", "shape": "C1-C2-C4-Si5 -158°; C2-C4-Si5-C6 177°; C4-Si5-C8-N9 50°; C10-C11-C12-N13 1°; C12-N13-O14-H33 180°", "relative_energy_ev": 0.038}

**CC(C)C[Si@@](C)(CC(N)=O)c1nnon1**

{"conformer": "1", "shape": "C1-C2-C4-Si5 -156°; C2-C4-Si5-C6 -63°; C4-Si5-C7-C8 34°; Si5-C7-C8-N9 89°; C7-C8-N9-H30 -11°", "relative_energy_ev": 0.000}
{"conformer": "2", "shape": "C1-C2-C4-Si5 70°; C2-C4-Si5-C6 -70°; C4-Si5-C7-C8 36°; Si5-C7-C8-N9 88°; C7-C8-N9-H30 -173°; hydrogen bond N9-H···N15 2.30 Å", "relative_energy_ev": 0.004}
{"conformer": "3", "shape": "C1-C2-C4-Si5 -56°; C2-C4-Si5-C6 -176°; C4-Si5-C7-C8 -159°; Si5-C7-C8-N9 -86°; C7-C8-N9-H30 174°; hydrogen bond N9-H···N15 2.30 Å", "relative_energy_ev": 0.038}
{"conformer": "4", "shape": "C1-C2-C4-Si5 -172°; C2-C4-Si5-C6 28°; C4-Si5-C7-C8 52°; Si5-C7-C8-N9 96°; C7-C8-N9-H30 -3°", "relative_energy_ev": 0.050}
{"conformer": "5", "shape": "C1-C2-C4-Si5 70°; C2-C4-Si5-C6 169°; C4-Si5-C7-C8 -49°; Si5-C7-C8-N9 152°; C7-C8-N9-H30 176°", "relative_energy_ev": 0.058}

**CC(C)C[Si@@](C)(CCB(O)O)n1cnnn1**

{"conformer": "1", "shape": "C1-C2-C4-Si5 -173°; C2-C4-Si5-C6 38°; C4-Si5-C7-C8 66°; Si5-C7-C8-B9 78°; C7-C8-B9-O10 -169°", "relative_energy_ev": 0.000}
{"conformer": "2", "shape": "C1-C2-C4-Si5 64°; C2-C4-Si5-C6 38°; C4-Si5-C7-C8 170°; Si5-C7-C8-B9 -73°; C7-C8-B9-O10 117°", "relative_energy_ev": 0.082}
{"conformer": "3", "shape": "C1-C2-C4-Si5 177°; C2-C4-Si5-C6 -43°; C4-Si5-C7-C8 171°; Si5-C7-C8-B9 -74°; C7-C8-B9-O10 115°", "relative_energy_ev": 0.113}
{"conformer": "4", "shape": "C1-C2-C4-Si5 -54°; C2-C4-Si5-C6 69°; C4-Si5-C7-C8 -179°; Si5-C7-C8-B9 -179°; C7-C8-B9-O10 12°", "relative_energy_ev": 0.132}
{"conformer": "5", "shape": "C1-C2-C4-Si5 177°; C2-C4-Si5-C6 -45°; C4-Si5-C7-C8 172°; Si5-C7-C8-B9 -178°; C7-C8-B9-O10 -3°", "relative_energy_ev": 0.210}